Calculated reaction enthalpies from bond strengths (gas phase, 298.15 K, bond dissociation enthalpies in kcal/mol, ±0.6 kcal/mol):

N#Cc1cc(F)cc(C(F)(F)F)n1 + methane (C) → fluoromethane (CF) + N#Cc1cccc(C(F)(F)F)n1: ΔH 6.7 kcal/mol
  broken: F-C in N#Cc1cc(F)cc(C(F)(F)F)n1 125.9, C-H in methane (C) 104.7
  formed: F-C in fluoromethane (CF) 110.3, C-H in N#Cc1cccc(C(F)(F)F)n1 113.6